Conformers, computed (isolated molecules, atoms numbered as in the SMILES, hydrogens last, from a machine-learned potential, ±0.4 kJ/mol)

FC[C@@H]1O[C@H]1S:

conformer	shape	relative energy (kJ/mol)
1	F1-C2-C3-O4 54°; O4-C5-S6-H11 -88°	0.00
2	F1-C2-C3-O4 167°; O4-C5-S6-H11 -84°	1.37
3	F1-C2-C3-O4 163°; O4-C5-S6-H11 161°	7.75

C#C[C@@H]1CC[C@@H](F)C1:

conformer	shape	relative energy (kJ/mol)
1	differs in other angles	0.00
2	differs in other angles	0.63

C#C[C@@H]1CC[C@H](F)C1:

conformer	shape	relative energy (kJ/mol)
1	differs in other angles	0.00
2	differs in other angles	5.08
3	differs in other angles	7.43